Relaxed molecules, calculated positions (nm). Atoms in the order of the SMILES, hydrogens last

**C/N=C(\O)CCc1ccccc1**

25
C/N=C(\O)CCc1ccccc1
C 0.3796 0.0980 -0.0281
N 0.3090 -0.0043 0.0479
C 0.1844 0.0110 0.0613
O 0.1196 0.1189 0.0085
C 0.1013 -0.0881 0.1376
C 0.0001 -0.1645 0.0507
C -0.1118 -0.0786 -0.0022
C -0.2060 -0.0237 0.0853
C -0.3077 0.0585 0.0383
C -0.3169 0.0873 -0.0975
C -0.2241 0.0332 -0.1856
C -0.1223 -0.0491 -0.1381
H 0.4838 0.0688 -0.0374
H 0.3372 0.1108 -0.1277
H 0.3746 0.1946 0.0223
H 0.0245 0.1080 0.0183
H 0.1709 -0.1581 0.1831
H 0.0482 -0.0361 0.2177
H 0.0529 -0.2115 -0.0324
H -0.0422 -0.2447 0.1114
H -0.1997 -0.0462 0.1911
H -0.3798 0.0996 0.1075
H -0.3959 0.1513 -0.1342
H -0.2304 0.0551 -0.2912
H -0.0497 -0.0902 -0.2070

Double bond: N2=C3
Aromatic bonds: C7:C8, C7:C12, C8:C9, C9:C10, C10:C11, C11:C12

**CC(=O)O[C@@H]1CC[C@H](S)CC1**

25
CC(=O)O[C@@H]1CC[C@H](S)CC1
C 0.2465 0.0621 -0.2390
C 0.1092 0.0035 -0.2241
O 0.0294 -0.0106 -0.3131
O 0.0861 -0.0316 -0.0963
C -0.0440 -0.0884 -0.0681
C -0.1466 0.0226 -0.0525
C -0.1159 0.1119 0.0675
C -0.1034 0.0298 0.1953
S -0.0736 0.1339 0.3411
C 0.0020 -0.0791 0.1800
C -0.0283 -0.1684 0.0598
H 0.2551 0.1507 -0.1764
H 0.3210 -0.0096 -0.2051
H 0.2639 0.0880 -0.3428
H -0.0709 -0.1529 -0.1516
H -0.2444 -0.0244 -0.0394
H -0.1513 0.0809 -0.1443
H -0.0217 0.1648 0.0508
H -0.1934 0.1876 0.0793
H -0.2000 -0.0169 0.2172
H 0.0446 0.1816 0.3002
H 0.0996 -0.0318 0.1664
H 0.0076 -0.1386 0.2711
H 0.0503 -0.2428 0.0468
H -0.1219 -0.2224 0.0768

Double bond: C2=O3

**CC#Cc1cc(-c2ccncc2)n[nH]1**

23
CC#Cc1cc(-c2ccncc2)n[nH]1
C 0.5273 -0.1090 -0.1468
C 0.3965 -0.0690 -0.0964
C 0.2877 -0.0363 -0.0554
C 0.1602 0.0021 -0.0072
C 0.0326 -0.0377 -0.0420
C -0.0529 0.0366 0.0422
C -0.1993 0.0345 0.0486
C -0.2687 0.1146 0.1393
C -0.4072 0.1091 0.1414
N -0.4805 0.0310 0.0612
C -0.4132 -0.0451 -0.0252
C -0.2747 -0.0470 -0.0355
N 0.0169 0.1165 0.1232
N 0.1445 0.0940 0.0916
H 0.5162 -0.1809 -0.2277
H 0.5819 -0.0230 -0.1851
H 0.5866 -0.1551 -0.0680
H 0.0073 -0.1099 -0.1173
H -0.2148 0.1797 0.2065
H -0.4627 0.1707 0.2110
H -0.4731 -0.1080 -0.0898
H -0.2274 -0.1115 -0.1081
H 0.2173 0.1435 0.1398

Triple bond: C2#C3
Aromatic bonds: C4:C5, C4:N14, C5:C6, C6:N13, C7:C8, C7:C12, C8:C9, C9:N10, N10:C11, C11:C12, N13:N14

**C=C[C@H](O/C=C/N)c1ccc(F)cc1**

26
C=C[C@H](O/C=C/N)c1ccc(F)cc1
C 0.0084 -0.1318 0.3267
C -0.0506 -0.1390 0.2077
C 0.0128 -0.0983 0.0777
O 0.1431 -0.0514 0.1050
C 0.2275 -0.0374 -0.0019
C 0.2006 -0.0589 -0.1309
N 0.2996 -0.0575 -0.2318
C -0.0728 0.0063 0.0090
C -0.1664 -0.0309 -0.0869
C -0.2491 0.0638 -0.1467
C -0.2352 0.1958 -0.1087
F -0.3138 0.2884 -0.1663
C -0.1429 0.2364 -0.0140
C -0.0619 0.1404 0.0452
H 0.1098 -0.0961 0.3364
H -0.0442 -0.1618 0.4160
H -0.1525 -0.1744 0.1987
H 0.0193 -0.1863 0.0125
H 0.3262 -0.0082 0.0314
H 0.1017 -0.0850 -0.1656
H 0.2727 0.0000 -0.3103
H 0.3890 -0.0258 -0.1973
H -0.1748 -0.1349 -0.1161
H -0.3221 0.0366 -0.2215
H -0.1357 0.3409 0.0123
H 0.0110 0.1691 0.1197

Double bonds: C1=C2, C5=C6
Aromatic bonds: C8:C9, C8:C14, C9:C10, C10:C11, C11:C13, C13:C14